# Calculated conformers of CO[C@]1(OC(=O)[C@H]2CCc3cnccc3NC2)CCC[C@](C)(O)N1 (gas phase, atoms numbered as in the SMILES, hydrogens last, ±0.1 kcal/mol)

conformer: shape | relative energy (kcal/mol)
- 1: C1-O2-C3-O4 -58°; O2-C3-O4-C5 175°; C3-O4-C5-O6 1°; O4-C5-C7-C8 -68°; C20-C21-O23-H48 -70°; O2 on C3 axial; O4 on C3 equatorial; C22 on C21 equatorial; O23 on C21 axial; hydrogen bond O23-H···O2 2.07 Å; hydrogen bond N24-H···O6 2.09 Å | 0.00
- 2: C1-O2-C3-O4 68°; O2-C3-O4-C5 169°; C3-O4-C5-O6 -1°; O4-C5-C7-C8 -82°; C20-C21-O23-H48 -97°; O2 on C3 axial; O4 on C3 equatorial; C22 on C21 equatorial; O23 on C21 axial; hydrogen bond O23-H···O2 1.95 Å; hydrogen bond N24-H···O6 2.09 Å | 0.54
- 3: C1-O2-C3-O4 -49°; O2-C3-O4-C5 -58°; C3-O4-C5-O6 0°; O4-C5-C7-C8 -56°; C20-C21-O23-H48 -76°; O2 on C3 axial; O4 on C3 equatorial; C22 on C21 equatorial; O23 on C21 axial; hydrogen bond O23-H···O2 2.06 Å | 0.83
- 4: C1-O2-C3-O4 69°; O2-C3-O4-C5 170°; C3-O4-C5-O6 -2°; O4-C5-C7-C8 -75°; C20-C21-O23-H48 -99°; O2 on C3 axial; O4 on C3 equatorial; C22 on C21 equatorial; O23 on C21 axial; hydrogen bond O23-H···O2 1.95 Å; hydrogen bond N24-H···O6 2.10 Å | 2.54
- 5: C1-O2-C3-O4 -60°; O2-C3-O4-C5 92°; C3-O4-C5-O6 -6°; O4-C5-C7-C8 162°; C20-C21-O23-H48 -56°; hydrogen bond N24-H···O6 2.02 Å | 2.64